Isomers of C23H35N, calculated (gas phase, 298.15 K, ±0.015 eV)

isomer: ΔH relative to the lowest isomer listed (eV)
C[C@@H]([C@H]1CCCc2ccccc2CC1)[C@@H]1CCC[C@@H]2NCCC[C@H]12: 0.000
C[C@@H]([C@@H]1CCCc2ccccc2CC1)[C@@H]1CCC[C@H]2NCCC[C@H]12: 0.228
C[C@@H]([C@@H]1CCCc2ccccc2CC1)[C@H]1CCC[C@@H]2NCCC[C@@H]12: 0.324
C[C@@H]([C@@H]1CCCc2ccccc2CC1)[C@H]1CCC[C@@H]2NCCC[C@H]12: 0.336